Vibrations of FC(F)/C=C/C=C/c1ccccc1, C11H10F2, computed (gas phase, harmonic)

Vibrational wavenumbers, cm⁻¹: 16, 46, 60, 66, 166, 184, 194, 239, 315, 372, 407, 453, 461, 523, 552, 590, 627, 647, 699, 759, 830, 852, 854, 889, 930, 961, 987, 1004, 1016, 1017, 1049, 1077, 1080, 1101, 1166, 1173, 1184, 1202, 1235, 1244, 1313, 1322, 1331, 1349, 1365, 1371, 1430, 1485, 1533, 1625, 1649, 1672, 1708, 3100, 3141, 3144, 3168, 3175, 3181, 3185, 3194, 3202, 3211
Zero-point energy: 473 kJ/mol
Entropy at 298.15 K (vibrations below 60 cm^-1 counted as 60): 459.4 J/(mol K)
Rotational constants (GHz): 3.255, 0.215, 0.209